Calculated reaction enthalpies from bond strengths (gas phase, 298.15 K, bond dissociation enthalpies in kcal/mol, from a machine-learned potential, ±0.5 kcal/mol):

CC1CCCC(Cl)O1 + ClCl → CC1CC(Cl)CC(Cl)O1 + Cl: ΔH -31.0 kcal/mol
  broken: C-H in CC1CCCC(Cl)O1 99.8, Cl-Cl in ClCl 57.8
  formed: C-Cl in CC1CC(Cl)CC(Cl)O1 85.6, H-Cl in Cl 103.0

CCC1CCCC(O)O1 + [H][H] → O + CCC1CCCCO1: ΔH -10.9 kcal/mol
  broken: O-C in CCC1CCCC(O)O1 99.6, H-H in [H][H] 104.1
  formed: O-H in O 118.6, C-H in CCC1CCCCO1 96.0

COC1CCCC(C)O1 + ClCl → Cl + COC1CC(Cl)CC(C)O1: ΔH -31.9 kcal/mol
  broken: H-C in COC1CCCC(C)O1 99.6, Cl-Cl in ClCl 57.8
  formed: H-Cl in Cl 103.0, C-Cl in COC1CC(Cl)CC(C)O1 86.3

COC1CCCC(O)O1 + O → CO + OC1CCCC(O)O1: ΔH 4.8 kcal/mol
  broken: C-O in COC1CCCC(O)O1 83.3, O-H in O 118.6
  formed: C-O in CO 91.8, O-H in OC1CCCC(O)O1 105.3